**Conformers of COC(=O)[C@@H]1SN[C@H]2CC[C@H](C(=O)O)N(C#CNC(C)=O)[C@@H]21, calculated (gas phase, atoms numbered as in the SMILES, hydrogens last, ±0.1 kcal/mol)**

conformer	shape	ΔE (kcal/mol)
1	C1-O2-C3-O4 -2°; O2-C3-C5-S6 66°; C10-C11-C12-O13 -88°; C11-C12-O14-H34 -176°; C17-N18-C19-C20 -1°	0.00
2	C1-O2-C3-O4 -1°; O2-C3-C5-S6 69°; C10-C11-C12-O13 96°; C11-C12-O14-H34 177°; C17-N18-C19-C20 0°	0.35
3	C1-O2-C3-O4 0°; O2-C3-C5-S6 -105°; C10-C11-C12-O13 -87°; C11-C12-O14-H34 -176°; C17-N18-C19-C20 1°	1.83
4	C1-O2-C3-O4 -2°; O2-C3-C5-S6 73°; C10-C11-C12-O13 -78°; C11-C12-O14-H34 -176°; C17-N18-C19-C20 0°	1.94
5	C1-O2-C3-O4 1°; O2-C3-C5-S6 -106°; C10-C11-C12-O13 -93°; C11-C12-O14-H34 -176°; C17-N18-C19-C20 -179°	3.41